Tautomeric equilibria (calculated, isolated molecules, 298.15 K, ±0.014 to 0.03 eV)

tautomer A: tautomer B | ΔH (A to B) (eV) | ΔG (A to B) (eV)
- COCS(=O)(=O)NCC(=O)OC: COCS(=O)(=O)NC=C(O)OC | 1.217 | 1.182
- NC(=O)C1COC(=O)C1CCO: NC(O)=C1COC(O)=C1CCO | 1.900 | 1.853
- NC(=O)C1COC(=O)C1CCO: N=C(O)C1COC(=O)C1CCO | 0.539 | 0.561
- NC(=O)C1COC(=O)C1CCO: NC(=O)C1COC(O)=C1CCO | 0.995 | 0.995
- NC(=O)C1COC(=O)C1CCO: NC(O)=C1COC(=O)C1CCO | 0.948 | 0.957
- CC(=O)OC#CCc1ccc(Cl)cc1: C=C(O)OC#CCc1ccc(Cl)cc1 | 1.096 | 1.103
- C=C(C)CC(=C)O: C=C(C)C=C(C)O | -0.183 | -0.180
- C=C(C)CC(=C)O: C=C(C)CC(C)=O | -0.474 | -0.508
- C=C(C)CC(=C)O: CC(=O)C=C(C)C | -0.589 | -0.640
- C=C(C)CC(=C)O: C=C(O)C=C(C)C | -0.062 | -0.078
- CC(=O)NCC(=O)N(C)CC1CCC1: CC(=O)NC=C(O)N(C)CC1CCC1 | 0.868 | 0.949
- CC(=O)NCC(=O)N(C)CC1CCC1: CC(O)=NCC(=O)N(C)CC1CCC1 | 0.525 | 0.602
- CC(=O)NCC(=O)N(C)CC1CCC1: CC(O)=NC=C(O)N(C)CC1CCC1 | 1.349 | 1.411
- CC(=O)NCC(=O)N(C)CC1CCC1: C=C(O)NC=C(O)N(C)CC1CCC1 | 2.017 | 2.084
- CC(=O)NC(O)C(=O)OCc1ccccc1: CC(=O)N=C(O)C(O)OCc1ccccc1 | 0.622 | 0.668
- CC(=O)NC(O)C(=O)OCc1ccccc1: CC(O)=NC(=O)C(O)OCc1ccccc1 | 0.642 | 0.693
- CC(=O)NC(O)C(=O)OCc1ccccc1: C=C(O)N=C(O)C(O)OCc1ccccc1 | 1.534 | 1.590
- CC(=O)NC(O)C(=O)OCc1ccccc1: C=C(O)NC(=O)C(O)OCc1ccccc1 | 1.037 | 1.076
- CC(=O)ON1CCN(C#N)CC1: C=C(O)ON1CCN(C#N)CC1 | 1.010 | 1.041
- CCc1cnccc1C(N)=O: CCc1cnccc1C(=N)O | 0.526 | 0.538